Calculated conformers (gas phase, atoms numbered as in the SMILES, hydrogens last, from a machine-learned potential, ±0.4 kJ/mol)

CP(C)[C@]12CCCC[C@@H]1C[C@H](S(=O)(=O)c1nnn[nH]1)CC2

conformer: shape | ΔE (kJ/mol)
- 1: C1-P2-C4-C5 -45°; C10-C11-S12-O13 54°; C11-S12-C15-N16 -64°; P2 on C4 axial; C21 on C4 equatorial; C10 on C9 equatorial; P2 on C4 axial; C5 on C4 equatorial; C8 on C9 equatorial; S12 on C11 equatorial | 0.0
- 2: C1-P2-C4-C5 -47°; C10-C11-S12-O13 176°; C11-S12-C15-N16 52°; P2 on C4 axial; C21 on C4 equatorial; C10 on C9 equatorial; P2 on C4 axial; C5 on C4 equatorial; C8 on C9 equatorial; S12 on C11 equatorial | 0.1
- 3: C1-P2-C4-C5 -147°; C10-C11-S12-O13 -74°; C11-S12-C15-N16 62°; P2 on C4 axial; C21 on C4 equatorial; C10 on C9 equatorial; P2 on C4 axial; C5 on C4 equatorial; C8 on C9 equatorial; S12 on C11 equatorial | 3.0
- 4: C1-P2-C4-C5 -27°; C10-C11-S12-O13 180°; C11-S12-C15-N16 -60°; P2 on C4 axial; C21 on C4 equatorial; C10 on C9 equatorial; P2 on C4 axial; C5 on C4 equatorial; C8 on C9 equatorial; S12 on C11 equatorial | 9.3
- 5: C1-P2-C4-C5 36°; C10-C11-S12-O13 -177°; C11-S12-C15-N16 -68° | 17.6

CP(C)[C@]12CCCC[C@@H]1C[C@@H](S(=O)(=O)c1nnn[nH]1)CC2

- 1: C1-P2-C4-C5 29°; C10-C11-S12-O13 84°; C11-S12-C15-N16 49°; P2 on C4 axial; C21 on C4 equatorial; C10 on C9 equatorial; P2 on C4 axial; C5 on C4 equatorial; C8 on C9 equatorial; S12 on C11 axial | 0.0
- 2: C1-P2-C4-C5 -47°; C10-C11-S12-O13 87°; C11-S12-C15-N16 47°; P2 on C4 axial; C21 on C4 equatorial; C10 on C9 equatorial; P2 on C4 axial; C5 on C4 equatorial; C8 on C9 equatorial; S12 on C11 axial | 1.3
- 3: C1-P2-C4-C5 -46°; C10-C11-S12-O13 -50°; C11-S12-C15-N16 -61°; P2 on C4 axial; C21 on C4 equatorial; C10 on C9 equatorial; P2 on C4 axial; C5 on C4 equatorial; C8 on C9 equatorial; S12 on C11 axial | 3.4
- 4: C1-P2-C4-C5 -47°; C10-C11-S12-O13 -176°; C11-S12-C15-N16 -49°; P2 on C4 axial; C21 on C4 equatorial; C10 on C9 equatorial; P2 on C4 axial; C5 on C4 equatorial; C8 on C9 equatorial; S12 on C11 axial | 4.3
- 5: C1-P2-C4-C5 -47°; C10-C11-S12-O13 -172°; C11-S12-C15-N16 -51°; P2 on C4 axial; C21 on C4 equatorial; C10 on C9 equatorial; P2 on C4 axial; C5 on C4 equatorial; C8 on C9 equatorial; S12 on C11 axial | 4.3

CP(C)[C@]12CCCC[C@@H]1CCC2

- 1: C1-P2-C4-C5 -52°; P2 on C4 axial; C12 on C4 equatorial; C10 on C9 equatorial | 0.0
- 2: C1-P2-C4-C5 30°; P2 on C4 axial; C12 on C4 equatorial; C10 on C9 equatorial | 10.5
- 3: C1-P2-C4-C5 -157°; P2 on C4 axial; C12 on C4 equatorial; C10 on C9 equatorial | 17.3
- 4: C1-P2-C4-C5 148°; P2 on C4 axial; C12 on C4 equatorial; C10 on C9 equatorial | 26.8

CP(C)[C@]12CCCC[C@@H]1CCOC2

- 1: C1-P2-C4-C5 -155° | 0.0
- 2: C1-P2-C4-C5 -65° | 0.1
- 3: C1-P2-C4-C5 59° | 11.9
- 4: C1-P2-C4-C5 102° | 17.3
- 5: C1-P2-C4-C5 -78° | 21.6